Geometry, calculated (gas phase, Å, at the energy minimum)

33
C16H10N4O2S
N 2.9086 3.4103 2.0102
H -1.1436 -2.2741 -3.0854
C -2.3996 -4.7309 -0.1038
C 0.4769 2.0779 -0.3038
C -1.1922 -0.4397 -2.0082
H -1.7532 -4.4586 -2.1204
C -1.7915 -2.5867 -1.0492
C -2.0726 -1.9672 0.1965
N 4.4574 2.3923 -0.1514
C -1.9662 -3.9866 -1.1706
H 4.7088 3.9411 2.8219
H -2.1192 -0.0721 1.2573
H -3.0221 -4.7118 1.9668
C 2.3331 2.8167 0.9232
C 0.9404 2.6822 0.8332
H 6.0669 3.0518 0.9224
O -1.5800 2.5224 -1.8261
H -2.7351 -2.2772 2.2267
H -0.8622 0.1766 -2.8305
C -1.9000 -0.5685 0.3215
O -1.9051 2.3133 0.6382
N 1.2557 1.5994 -1.3062
C -2.6798 -4.1124 1.1354
H 0.2790 3.0356 1.6108
C -2.5207 -2.7593 1.2823
H -2.5309 -5.7985 -0.2083
C -1.4727 0.1608 -0.7583
S -1.2759 1.8952 -0.5796
C -1.3507 -1.7923 -2.1393
C 4.2127 3.4767 1.9790
N 2.5469 1.7046 -1.2342
C 4.9879 2.9675 0.8944
C 3.0990 2.3112 -0.1443

Structure: O=S(=O)(c1ccc2ccccc2c1)c1cc2nccnc2nn1

23
C6H10O6S
O 2.8332 -3.0161 0.8934
H 0.2047 -3.1154 0.6802
C -0.8285 -0.8796 0.3147
O 0.1514 1.9353 0.7972
C 2.4266 -0.6756 0.6030
O 0.4295 1.3812 -1.6108
S -0.4169 1.6738 -0.4927
O -0.9655 -1.1847 1.4709
H 0.9519 -3.1924 -0.9333
C 0.7590 -2.5600 -0.0722
H -2.3837 0.3571 1.4404
H -0.8423 3.8644 -1.0448
C 2.0963 -2.1326 0.5224
H 2.3242 -0.2047 -0.3751
H -1.9979 2.7670 -1.8496
O -2.6203 0.6789 0.5585
C -1.5923 0.2897 -0.2833
C -1.4939 3.0028 -0.9166
H -1.9679 0.0477 -1.2768
H 3.4375 -0.5628 0.9804
H 1.7270 -0.1665 1.2679
O -0.0347 -1.4680 -0.5671
H -2.1976 3.1605 -0.1067

Structure: CC(=O)COC(=O)[C@@H](O)S(C)(=O)=O

21
C6H8FN3O2S
H -0.6473 -0.1661 -1.5730
C -0.1268 1.7160 0.3762
H 1.5960 1.0443 -1.8818
O 3.4996 -0.2495 -2.3403
N -2.9148 -0.4870 2.5112
H -0.3918 2.1344 1.3456
H 0.2217 -1.5187 -0.8203
H -2.3696 -1.7509 -0.3880
O -3.2635 -1.3211 1.4157
H 0.8303 2.1163 0.0492
H 4.1204 -0.9791 -2.3989
H 0.7091 0.1297 2.6759
C 1.4626 0.0155 -1.5577
C -1.3560 -0.3303 1.0084
N -1.8207 0.0658 2.2466
C 0.1886 -0.4345 -0.9238
N 2.3916 -0.8391 -1.7273
S 1.3235 -0.2510 1.5485
F -1.0961 2.1000 -0.5411
C -0.0752 0.1943 0.4522
C -2.2817 -1.1890 0.5228

Structure: O/N=C/C[C@@](S)(CF)c1conn1

21
C6H8FN3O2S
H 1.4482 0.7162 -2.5715
H 0.8498 -2.4851 -0.3681
O -0.6402 -1.7804 2.3801
H -1.8887 0.5818 -2.1540
F -2.0393 1.5802 -0.4120
N 1.5403 1.9645 -0.4142
N 0.2633 -2.4242 1.5135
H -1.4702 -0.6459 0.5703
H -0.4665 -2.2257 3.2129
H -1.4563 -1.5094 -0.9618
C 0.1515 -2.0130 0.3108
C -0.8231 -1.0094 -0.2237
O 1.7641 1.8083 1.7355
C -1.2512 1.1215 -1.4557
H 0.4545 0.2547 2.1277
S 0.7692 -0.4184 -2.3640
C 0.7213 0.9440 0.0218
H -0.8013 1.9836 -1.9456
C -0.1665 0.1946 -0.9135
N 2.1580 2.4818 0.5475
C 0.8829 0.8800 1.3640

Structure: O/N=C\C[C@@](S)(CF)c1conn1

33
C10H18FO2PS
H 3.1204 0.3475 -0.1763
H -2.0952 -2.5972 -1.9390
H -1.4042 -2.0060 2.2046
H -0.1074 -2.3292 1.0845
C 0.2697 -0.2581 -0.9261
C -0.5958 -0.2595 1.3511
C 0.7162 -0.0740 2.1213
H 0.1925 1.1988 3.7365
C 0.5191 2.4649 -1.8500
C 0.8616 1.2174 2.8740
C -0.9980 -1.7171 1.2329
C -1.3616 -2.2089 -1.2326
C -0.7153 -0.9731 -1.8569
H 0.9309 -1.0146 -0.4854
H -2.2684 0.7514 -1.3738
H -2.5667 -2.9010 0.3820
H -0.5855 -2.9732 -1.1206
S -1.9450 0.1834 -2.5413
H 1.8854 1.3508 3.2085
H 3.3287 1.9705 -0.8487
H -0.2113 2.5060 -2.6522
H 0.0372 2.6479 -0.8902
H -0.1541 -1.2896 -2.7384
C 2.5977 1.2515 -0.4856
H 2.0824 1.6801 0.3732
O 1.5956 -0.9052 2.0643
H -1.3871 0.3044 1.8487
H 0.5514 2.0518 2.2450
H -2.7539 -1.1899 0.0722
C -2.0164 -1.9946 0.1281
O -0.4282 0.4353 0.1085
F 1.4603 3.4741 -2.0611
P 1.4451 0.8553 -1.8568

Structure: CC(=O)[C@@H]1CCC[C@@H](S)[C@@H]([P@](C)CF)O1

21
C6H12N2O
H -2.0076 -1.8172 -0.6356
H 1.4363 -0.7138 -1.5355
H -1.6806 0.5680 0.0121
H -0.1579 -1.1423 0.8597
H -0.6063 -2.8931 -0.7445
C -0.6570 0.5432 -0.3757
N -0.8352 -1.4569 -3.5316
O 1.3154 0.5210 2.0387
H -0.7235 0.7558 -1.4466
H 1.1414 1.7304 -0.1597
C -0.9084 -1.6673 -2.3969
H -0.3521 2.6042 0.0950
C -0.9665 -1.8871 -0.9508
C -0.1005 -0.8723 -0.1945
H 1.8867 -0.5373 0.0298
H 1.4519 0.4562 2.9848
C 0.3216 1.5144 1.7879
H -0.6279 1.2283 2.2524
N 1.2857 -1.0581 -0.5943
C 0.1495 1.6548 0.2896
H 0.6350 2.4693 2.2157

Structure: N#CC[C@@H](N)CCCO